# Reaction enthalpies from bond strengths (computed, gas phase, 298.15 K, bond dissociation enthalpies in kcal/mol, machine-learned potential, ±0.6 kcal/mol)

CC(C)(C)N1CCN(C(C)(C)C)CC1 + BrBr → CC(C)(C)N1CCN(Br)CC1 + CC(C)(C)Br; broken N-C in CC(C)(C)N1CCN(C(C)(C)C)CC1 76.3, Br-Br in BrBr 46.0; formed N-Br in CC(C)(C)N1CCN(Br)CC1 49.1, C-Br in CC(C)(C)Br 71.1; ΔH 122.3 - 120.2 = 2.1 kcal/mol